Conformers, computed (isolated molecules, atoms numbered as in the SMILES, hydrogens last, ±0.1 kcal/mol):

CCc1cc2cccc(CO)c2[nH]1:

| conformer | shape | energy above the lowest (kcal/mol) |
| --- | --- | --- |
| 1 | C1-C2-C3-C4 -1°; C8-C9-C10-O11 135°; C9-C10-O11-H25 -57° | 0.00 |
| 2 | C1-C2-C3-C4 114°; C8-C9-C10-O11 135°; C9-C10-O11-H25 -58° | 0.12 |
| 3 | C1-C2-C3-C4 -4°; C8-C9-C10-O11 141°; C9-C10-O11-H25 -179°; hydrogen bond N13-H···O11 2.26 Å | 1.51 |
| 4 | C1-C2-C3-C4 115°; C8-C9-C10-O11 -142°; C9-C10-O11-H25 180°; hydrogen bond N13-H···O11 2.24 Å | 1.60 |

O=C[C@@H]1CC[C@@H](S)C1=O:

| conformer | shape | energy above the lowest (kcal/mol) |
| --- | --- | --- |
| 1 | O1-C2-C3-C4 -2°; C5-C6-S7-H17 167° | 0.00 |
| 2 | O1-C2-C3-C4 -4°; C5-C6-S7-H17 -44° | 2.17 |
| 3 | O1-C2-C3-C4 -4°; C5-C6-S7-H17 -55° | 2.42 |
| 4 | O1-C2-C3-C4 -5°; C5-C6-S7-H17 69° | 2.43 |

O=C[C@@H]1CC[C@H](S)C1=O:

| conformer | shape | energy above the lowest (kcal/mol) |
| --- | --- | --- |
| 1 | O1-C2-C3-C4 -6°; C5-C6-S7-H17 -155° | 0.00 |
| 2 | O1-C2-C3-C4 2°; C5-C6-S7-H17 -50° | 0.85 |
| 3 | O1-C2-C3-C4 -3°; C5-C6-S7-H17 -65° | 1.36 |
| 4 | O1-C2-C3-C4 -5°; C5-C6-S7-H17 57° | 1.49 |
| 5 | O1-C2-C3-C4 -11°; C5-C6-S7-H17 30° | 1.94 |

C=C(S)C1CC1:

| conformer | shape | energy above the lowest (kcal/mol) |
| --- | --- | --- |
| 1 | C1-C2-S3-H9 -153°; C1-C2-C4-C5 97° | 0.00 |
| 2 | C1-C2-S3-H9 8°; C1-C2-C4-C5 98° | 0.53 |

O=C(/C=C\[C@@H](O)S)C1CC1:

| conformer | shape | energy above the lowest (kcal/mol) |
| --- | --- | --- |
| 1 | O1-C2-C3-C4 13°; C3-C4-C5-O6 153°; C4-C5-O6-H14 179°; C4-C5-S7-H15 82°; O1-C2-C8-C9 35° | 0.00 |
| 2 | O1-C2-C3-C4 8°; C3-C4-C5-O6 149°; C4-C5-O6-H14 173°; C4-C5-S7-H15 -61°; O1-C2-C8-C9 34° | 0.17 |
| 3 | O1-C2-C3-C4 -20°; C3-C4-C5-O6 74°; C4-C5-O6-H14 -73°; C4-C5-S7-H15 177°; O1-C2-C8-C9 32°; hydrogen bond O6-H···O1 1.97 Å | 0.77 |
| 4 | O1-C2-C3-C4 10°; C3-C4-C5-O6 25°; C4-C5-O6-H14 -48°; C4-C5-S7-H15 -65°; O1-C2-C8-C9 34°; hydrogen bond O6-H···O1 1.72 Å | 2.10 |

O=C(CCl)c1cccc(F)c1:

| conformer | shape | energy above the lowest (kcal/mol) |
| --- | --- | --- |
| 1 | O1-C2-C3-Cl4 -111°; O1-C2-C5-C6 -177° | 0.00 |
| 2 | O1-C2-C3-Cl4 0°; O1-C2-C5-C6 -180° | 0.84 |